Calculated geometry (isolated molecules, Å, at the energy minimum):

48
C18H29N
C -0.113 -1.765 3.459
H 2.670 -2.116 -2.222
H 2.117 -2.243 -3.884
C 2.037 -1.953 2.454
C -0.259 -0.562 2.790
H 2.971 -2.478 2.298
H 0.522 1.980 1.965
H -3.012 3.541 -0.661
H -2.473 3.779 1.638
C -0.356 -1.689 -0.883
H 0.584 1.581 -1.559
H -0.707 -1.565 0.143
N 1.908 -0.793 1.801
H 1.225 -3.431 3.781
H 1.175 -3.082 -0.322
H 0.460 3.838 0.741
H -0.347 -3.845 -0.749
H 1.754 0.053 -2.983
C 1.778 -2.106 -2.856
C 0.629 1.194 1.217
C -0.321 3.777 -0.016
H 1.565 1.385 0.691
H 1.379 -4.205 -2.521
C 1.063 -2.486 3.285
C -1.949 2.822 1.614
H -0.898 -2.135 4.104
C 0.770 -0.108 1.958
C 0.337 -3.041 -1.025
H -1.159 0.028 2.901
C 1.078 -0.760 -2.705
H -0.866 4.722 -0.007
H 0.158 3.682 -0.991
C -0.561 1.244 0.230
H 0.228 -0.714 -3.395
H -1.242 -1.664 -1.529
C -1.284 2.619 0.250
H -1.311 0.521 0.569
H -0.969 0.818 -1.848
H -1.998 2.683 -1.815
C -2.395 2.652 -0.802
C 0.570 -0.539 -1.280
C 0.858 -3.249 -2.442
H -1.231 2.823 2.434
H 0.010 -3.292 -3.133
H 1.439 -0.563 -0.615
H -3.042 1.777 -0.714
H -2.682 2.035 1.805
C -0.109 0.825 -1.174

Structure: CC(C)(C)[C@H](Cc1ccccn1)CC1CCCCC1

14
C4H8O2
H 1.038 0.452 1.921
O -0.756 1.890 -0.345
H -0.161 -2.067 0.971
H -0.462 -0.514 -2.595
H -0.728 0.254 1.794
H -0.347 2.697 -0.030
C 0.324 -1.201 0.532
C 0.127 0.815 -0.123
O 0.067 -0.961 -1.931
C -0.357 -0.528 -0.663
H -1.445 -0.575 -0.561
H 1.124 1.021 -0.520
C 0.220 0.157 1.269
H 1.356 -1.441 0.282

Structure: O[C@H]1CC[C@@H]1O

35
C17H13N5
C 2.864 -1.466 -2.027
C -1.545 -0.082 0.075
C -3.148 1.030 1.530
C -3.729 2.766 3.645
H 0.946 -3.199 -3.997
H 5.221 -2.924 -3.962
C -0.748 1.437 1.817
N 1.482 1.893 2.157
C 0.901 0.425 0.462
C 4.136 -1.786 -2.503
H -1.336 -0.756 -0.744
N 1.750 -1.968 -2.559
C 3.090 -3.185 -4.133
H 3.140 0.461 -1.136
C -2.832 0.144 0.451
N 1.326 -0.379 -0.526
C -2.107 1.683 2.226
N 1.836 1.079 1.150
C -4.770 2.119 2.954
H 5.010 -1.354 -2.036
H 0.686 -0.885 -1.117
H -5.796 2.295 3.242
C 1.871 -2.812 -3.592
H -3.964 3.434 4.462
C -0.482 0.572 0.764
C -4.484 1.266 1.915
C 2.715 -0.510 -0.870
H -1.606 3.041 3.807
H 3.291 -0.869 -0.014
C -2.417 2.553 3.289
H 3.129 -3.868 -4.968
H -5.280 0.765 1.379
N 0.248 2.081 2.497
H -3.646 -0.346 -0.067
C 4.249 -2.658 -3.572

Structure: c1ccc(CNc2nnnc3c2ccc2ccccc23)nc1

46
C16H26N2O2
H -0.405 4.360 -2.695
C 2.838 -1.848 0.300
H -1.985 0.502 2.243
C -0.442 3.219 -0.897
C 1.418 -2.952 -1.446
C 0.391 -3.290 -0.379
O -2.256 -1.910 0.532
H -3.127 4.366 -1.360
H 0.405 -0.527 1.444
H 2.392 -3.407 1.689
H 3.855 -1.689 0.658
C -0.245 4.426 0.019
C -1.554 5.223 -0.113
H 2.022 -1.818 2.322
H 1.129 -2.005 -1.913
H 2.451 -0.870 -0.004
H -0.011 4.129 1.038
C -1.150 3.832 -2.099
H -1.167 -3.824 1.677
H 0.597 5.006 -0.362
H -2.851 0.478 0.703
C -0.876 1.389 0.681
C 2.831 -2.797 -0.893
H -2.297 5.690 -2.137
H 0.501 2.735 -1.146
H 3.497 -2.436 -1.678
H -2.235 2.082 -0.657
C 1.983 -2.431 1.419
C 0.373 -4.647 0.363
H 1.391 -3.707 -2.235
H -0.616 -3.103 -0.749
C -0.084 -3.888 1.633
N -1.313 2.223 -0.284
C -1.875 0.362 1.167
C -1.443 -1.086 0.922
C -2.149 4.830 -1.488
H 0.320 -4.197 2.597
O 0.264 1.449 1.130
N -0.150 -1.339 1.206
H 3.219 -3.769 -0.573
H 1.369 -5.075 0.475
C 0.519 -2.610 1.011
H -1.378 6.293 -0.036
H -0.298 -5.407 -0.028
H -2.242 4.955 0.687
H -1.615 3.086 -2.744

Structure: O=C(CC(=O)N[C@]12CCCC[C@H]1CC2)NC1CCCC1

25
C11H12OS
H -0.475 2.084 -2.399
C -0.232 1.299 -1.693
H 2.233 2.583 1.475
C -0.495 -2.320 -1.508
C 0.817 1.632 -0.680
H -0.477 -2.437 -2.583
C 0.328 2.455 0.502
H 1.247 0.721 -0.252
C -0.856 0.123 -1.828
H 0.972 3.651 2.153
C -0.339 -3.280 0.701
H -0.210 -4.144 1.340
C -0.551 -2.022 1.261
O -0.832 2.461 0.847
C -0.316 -3.422 -0.682
H -0.973 -0.615 3.068
C -0.726 -0.914 0.435
C -0.683 -1.051 -0.954
H 1.641 2.168 -1.154
S -0.584 -1.893 3.021
H -0.934 0.059 0.859
C 1.386 3.229 1.243
H -1.539 0.002 -2.661
H 1.759 4.031 0.604
H -0.162 -4.401 -1.113

Structure: CC(=O)C/C=C\c1cccc(S)c1

20
C7H10N2O
H -0.803 -0.194 1.090
C -0.790 2.820 0.597
H -0.072 -0.533 -1.369
H -0.565 -2.613 1.745
H 0.573 -2.855 0.430
H -0.097 2.991 1.411
H -1.736 3.340 0.630
N -2.279 -2.672 -0.892
C 0.071 -0.773 0.792
H 1.477 1.525 0.291
C -0.283 -2.262 0.753
H 0.845 -0.617 1.545
C 0.809 1.261 -0.531
N 1.920 -0.873 -0.773
C -0.482 2.008 -0.413
O 2.120 -1.163 -1.927
H 1.307 1.529 -1.465
C 0.582 -0.255 -0.539
C -1.397 -2.519 -0.160
H -1.199 1.857 -1.214

Structure: C=CC[C@H](CCC#N)N=O